Electron affinities of radicals (calculated, isolated molecules, 298.15 K, ±1.7 kJ/mol):

radical: anion, electron affinity (kJ/mol)
- C#CC([O])=O: C#CC(=O)[O-], 370
- [C]#CC(=O)O: [C-]#CC(=O)O, 380